Computed bond dissociation enthalpies (isolated molecules, 298.15 K, from a machine-learned potential, ±2 kJ/mol):

C=CC(OC(C)=N)C(N)=O

bond	radicals formed	bond dissociation enthalpy (kJ/mol)
N-H	C=CC(OC(C)=N)C([NH])=O + [H]	471.5
C-H	[CH]=CC(OC(C)=N)C(N)=O + [H]	465.6
C-H	C=[C]C(OC(C)=N)C(N)=O + [H]	463.9
C-N	C=CC([C]=O)OC(C)=N + [NH2]	415.3
N-H	C=CC(OC(C)=[N])C(N)=O + [H]	414.7
C-H	[CH2]C(=N)OC(C=C)C(N)=O + [H]	402.6
C-O	C=CC([O])C(N)=O + C[C]=N	401.6
C-C	C=CC(O[C]=N)C(N)=O + [CH3]	400.2
C-C	[CH]=C + CC(=N)O[CH]C(N)=O	387.6
C-H	C=C[C](OC(C)=N)C(N)=O + [H]	340.9
C-C	C=C[CH]OC(C)=N + N[C]=O	293.8
C-O	C=C[CH]C(N)=O + CC(=N)[O]	257.7

NCc1cccc2cc(C=O)[nH]c12

bond	radicals formed	bond dissociation enthalpy (kJ/mol)
C-H	NCc1cccc2[c]c(C=O)[nH]c12 + [H]	501.9
C-H	NCc1cc[c]c2cc(C=O)[nH]c12 + [H]	474.6
C-H	NCc1c[c]cc2cc(C=O)[nH]c12 + [H]	473.5
C-H	NCc1[c]ccc2cc(C=O)[nH]c12 + [H]	472.4
C-C	NCc1cccc2c[c][nH]c12 + [CH]=O	452.9
N-H	[NH]Cc1cccc2cc(C=O)[nH]c12 + [H]	422.3
C-C	[CH2]N + O=Cc1cc2ccc[c]c2[nH]1	417.3
N-H	NCc1cccc2c1[N]C(C=O)=C2 + [H]	406.7
C-H	NCc1cccc2cc([C]=O)[nH]c12 + [H]	385.2
C-H	N[CH]c1cccc2cc(C=O)[nH]c12 + [H]	346.8
C-N	[NH2] + [CH2]c1cccc2cc(C=O)[nH]c12	312.9